Bond lengths and angles of CCO[C@@]1(NC(=O)O)[C@@H](C(F)(F)F)[C@@H]1C, calculated (isolated molecules, atoms numbered as in the SMILES, hydrogens last)

bond: length (Å)
C1-C2: 1.507
C2-O3: 1.432
O3-C4: 1.379
C4-N5: 1.423
N5-C6: 1.360
C6=O7: 1.206
C6-O8: 1.354
C4-C9: 1.507
C9-C10: 1.492
C10-F11: 1.343
C10-F12: 1.335
C10-F13: 1.338
C9-C14: 1.512
C14-C15: 1.502
C14-C4: 1.496

angle: value (degrees)
C1-C2-O3: 107.3
C2-O3-C4: 114.1
O3-C4-N5: 115.7
O3-C4-C9: 120.9
O3-C4-C14: 114.9
N5-C4-C9: 115.7
N5-C4-C14: 117.9
C9-C4-C14: 60.5
C4-N5-C6: 123.5
N5-C6-O7: 126.5
N5-C6-O8: 109.9
O7-C6-O8: 123.6
C4-C9-C10: 123.6
C4-C9-C14: 59.4